## Reaction enthalpies from bond strengths, computed (isolated molecules, 298.15 K, bond dissociation enthalpies in kJ/mol, from a machine-learned potential, ±3 kJ/mol)

O=C(O)CC=CC=Nc1ccc(Cl)cc1 + methane (C) → Cc1ccc(Cl)cc1 + N=CC=CCC(=O)O: ΔH 12 kJ/mol
  broken: C-N in O=C(O)CC=CC=Nc1ccc(Cl)cc1 391, C-H in methane (C) 438
  formed: C-C in Cc1ccc(Cl)cc1 435, N-H in N=CC=CCC(=O)O 382